Computed bond lengths and angles of CP(C)[C@H](O)[C@H](O)CBr (gas phase, atoms numbered as in the SMILES, hydrogens last)

{"bond": "C1-P2", "length_angstrom": 1.837}
{"bond": "P2-C3", "length_angstrom": 1.835}
{"bond": "P2-C4", "length_angstrom": 1.867}
{"bond": "C4-O5", "length_angstrom": 1.423}
{"bond": "C4-C6", "length_angstrom": 1.531}
{"bond": "C6-O7", "length_angstrom": 1.408}
{"bond": "C6-C8", "length_angstrom": 1.518}
{"bond": "C8-Br9", "length_angstrom": 1.954}
{"bond": "C1-H10", "length_angstrom": 1.091}
{"bond": "C1-H11", "length_angstrom": 1.090}
{"bond": "C1-H12", "length_angstrom": 1.088}
{"bond": "C3-H13", "length_angstrom": 1.089}
{"bond": "C3-H14", "length_angstrom": 1.089}
{"bond": "C3-H15", "length_angstrom": 1.090}
{"bond": "C4-H16", "length_angstrom": 1.093}
{"bond": "O5-H17", "length_angstrom": 0.963}
{"bond": "C6-H18", "length_angstrom": 1.095}
{"bond": "O7-H19", "length_angstrom": 0.964}
{"bond": "C8-H20", "length_angstrom": 1.084}
{"bond": "C8-H21", "length_angstrom": 1.087}

{"angle": "C1-P2-C3", "value_degrees": 98.3}
{"angle": "C1-P2-C4", "value_degrees": 102.4}
{"angle": "C3-P2-C4", "value_degrees": 97.4}
{"angle": "P2-C4-O5", "value_degrees": 116.5}
{"angle": "P2-C4-C6", "value_degrees": 113.8}
{"angle": "O5-C4-C6", "value_degrees": 111.6}
{"angle": "C4-C6-O7", "value_degrees": 110.2}
{"angle": "C4-C6-C8", "value_degrees": 116.9}
{"angle": "O7-C6-C8", "value_degrees": 111.2}
{"angle": "C6-C8-Br9", "value_degrees": 114.0}